Computed bond lengths and angles of c1ncc(OC[C@H]2CCCCO2)nn1 (gas phase, atoms numbered as in the SMILES, hydrogens last)

| bond | length (Å) |
| --- | --- |
| C1:N2 | 1.352 |
| N2:C3 | 1.309 |
| C3:C4 | 1.413 |
| C4-O5 | 1.334 |
| O5-C6 | 1.436 |
| C6-C7 | 1.509 |
| C7-C8 | 1.521 |
| C8-C9 | 1.526 |
| C9-C10 | 1.525 |
| C10-C11 | 1.518 |
| C11-O12 | 1.418 |
| C4:N13 | 1.315 |
| N13:N14 | 1.347 |
| N14:C1 | 1.315 |
| O12-C7 | 1.418 |
| C1-H15 | 1.080 |
| C3-H16 | 1.082 |
| C6-H17 | 1.088 |
| C6-H18 | 1.087 |
| C7-H19 | 1.097 |
| C8-H20 | 1.091 |
| C8-H21 | 1.094 |
| C9-H22 | 1.094 |
| C9-H23 | 1.090 |
| C10-H24 | 1.091 |
| C10-H25 | 1.092 |
| C11-H26 | 1.088 |
| C11-H27 | 1.098 |

| angle | value (degrees) |
| --- | --- |
| N2-C1-N14 | 126.8 |
| C1-N2-C3 | 114.9 |
| N2-C3-C4 | 120.1 |
| C3-C4-O5 | 116.9 |
| C3-C4-N13 | 121.9 |
| O5-C4-N13 | 121.2 |
| C4-O5-C6 | 117.0 |
| O5-C6-C7 | 112.4 |
| C6-C7-C8 | 111.0 |
| C6-C7-O12 | 106.9 |
| C8-C7-O12 | 111.2 |
| C7-C8-C9 | 110.0 |
| C8-C9-C10 | 110.2 |
| C9-C10-C11 | 109.9 |